## Conformers (calculated, isolated molecules, atoms numbered as in the SMILES, hydrogens last, ±0.1 kcal/mol)

### C1CC[C@H]2CNC[C@H]3CCCC[C@@]23CC1

conformer: shape | relative energy (kcal/mol)
1: C3 on C4 equatorial; C9 on C8 equatorial; C12 on C13 axial; C14 on C13 equatorial; C7 on C8 axial; C14 on C13 axial; C4 on C13 equatorial | 0.00
2: C3 on C4 equatorial; C9 on C8 equatorial; C12 on C13 axial; C14 on C13 equatorial; C7 on C8 axial; C14 on C13 axial; C4 on C13 equatorial | 1.26
3: differs in other angles | 3.74
4: differs in other angles | 4.64
5: differs in other angles | 5.15

### C1CC[C@H]2CNC[C@@H]3CCCC[C@]23CC1

1: C3 on C4 axial; C9 on C8 equatorial; C12 on C13 axial; C14 on C13 equatorial; C7 on C8 axial; C14 on C13 axial; C4 on C13 equatorial | 0.00
2: differs in other angles | 1.70
3: differs in other angles | 2.01
4: differs in other angles | 4.12
5: differs in other angles | 5.66

### C1CC[C@H]2CNC[C@@H]3CCCC[C@@]23CC1

conformer: shape; relative energy (kcal/mol)
1: differs in other angles; 0.00
2: differs in other angles; 2.20
3: differs in other angles; 4.18